Computed vibrations (isolated molecules, harmonic)

CS[C@@H]1CC[C@@H](OCOc2cnno2)[C@@H]2CCC[C@](C)(CO)[C@@]12N, C16H27N3O4S

Vibrational wavenumbers, cm⁻¹: 11, 24, 34, 37, 38, 58, 65, 126, 139, 156, 163, 188, 191, 223, 233, 238, 243, 254, 260, 285, 295, 304, 317, 320, 332, 368, 373, 389, 398, 411, 454, 469, 491, 510, 520, 537, 552, 566, 602, 616, 647, 669, 696, 715, 731, 740, 763, 783, 800, 827, 860, 879, 886, 896, 922, 946, 950, 960, 963, 975, 979, 987, 992, 1018, 1025, 1035, 1048, 1057, 1073, 1092, 1102, 1124, 1126, 1143, 1145, 1169, 1174, 1178, 1189, 1199, 1202, 1226, 1243, 1259, 1269, 1288, 1294, 1300, 1319, 1328, 1337, 1348, 1354, 1357, 1370, 1373, 1381, 1387, 1392, 1395, 1396, 1407, 1414, 1424, 1435, 1462, 1463, 1476, 1487, 1488, 1495, 1496, 1499, 1504, 1505, 1513, 1516, 1518, 1629, 1658, 2998, 3014, 3018, 3030, 3033, 3036, 3046, 3046, 3051, 3056, 3061, 3063, 3071, 3080, 3084, 3095, 3101, 3108, 3120, 3138, 3139, 3149, 3152, 3310, 3506, 3594, 3712
Zero-point energy: 273.4 kcal/mol
Entropy at 298.15 K (vibrations below 60 cm^-1 counted as 60): 675.5 J/(mol K)
Rotational constants (GHz): 0.410, 0.121, 0.103

CS[C@@H]1CC[C@@H](Oc2cccc(OC(=O)c3ncno3)c2)CO1, C15H16N2O5S

Vibrational wavenumbers, cm⁻¹: 15, 23, 28, 38, 47, 63, 70, 93, 108, 136, 152, 162, 180, 204, 235, 247, 272, 279, 316, 336, 358, 417, 424, 429, 460, 498, 539, 566, 580, 606, 615, 639, 656, 664, 696, 735, 751, 765, 790, 805, 838, 843, 875, 880, 904, 918, 924, 935, 954, 963, 971, 980, 987, 988, 1007, 1016, 1020, 1050, 1085, 1096, 1109, 1128, 1151, 1159, 1171, 1185, 1214, 1221, 1241, 1270, 1286, 1298, 1309, 1317, 1344, 1351, 1356, 1364, 1367, 1371, 1388, 1394, 1422, 1475, 1480, 1491, 1494, 1496, 1498, 1503, 1530, 1608, 1640, 1662, 1814, 3013, 3029, 3033, 3050, 3067, 3077, 3113, 3121, 3128, 3141, 3155, 3197, 3215, 3223, 3242, 3277
Zero-point energy: 189.3 kcal/mol
Entropy at 298.15 K (vibrations below 60 cm^-1 counted as 60): 635.6 J/(mol K)
Rotational constants (GHz): 0.316, 0.119, 0.092

CS[C@@H]1CC[C@H](Oc2cccc(OC(=O)c3ncno3)c2)CO1, C15H16N2O5S

Vibrational wavenumbers, cm⁻¹: 13, 19, 26, 36, 46, 49, 71, 82, 120, 135, 151, 170, 188, 205, 221, 249, 275, 303, 325, 334, 358, 401, 413, 452, 463, 483, 487, 502, 584, 590, 611, 642, 660, 695, 702, 742, 777, 788, 802, 818, 834, 861, 872, 878, 905, 910, 925, 930, 950, 967, 970, 980, 988, 989, 1009, 1015, 1025, 1044, 1076, 1095, 1099, 1138, 1146, 1156, 1171, 1189, 1215, 1220, 1251, 1268, 1271, 1296, 1309, 1312, 1341, 1350, 1357, 1362, 1364, 1380, 1393, 1404, 1416, 1474, 1478, 1482, 1484, 1494, 1495, 1495, 1529, 1617, 1640, 1662, 1826, 2960, 2988, 3030, 3042, 3049, 3057, 3099, 3112, 3126, 3139, 3157, 3198, 3214, 3224, 3240, 3277
Zero-point energy: 189.0 kcal/mol
Entropy at 298.15 K (vibrations below 60 cm^-1 counted as 60): 635.5 J/(mol K)
Rotational constants (GHz): 0.552, 0.086, 0.080

CS[C@@H]1CC[C@H](S(=O)(=O)N[C@@H]2C[C@H]2S(N)(=O)=O)N1, C8H17N3O4S3

Vibrational wavenumbers, cm⁻¹: 31, 36, 51, 62, 64, 73, 104, 135, 154, 163, 175, 183, 216, 237, 250, 263, 278, 310, 329, 362, 391, 405, 428, 444, 454, 506, 520, 543, 549, 567, 605, 618, 672, 713, 734, 748, 800, 856, 863, 884, 906, 910, 915, 947, 959, 959, 964, 984, 989, 1033, 1058, 1076, 1078, 1081, 1098, 1143, 1145, 1177, 1183, 1196, 1200, 1229, 1233, 1276, 1292, 1301, 1311, 1333, 1348, 1357, 1364, 1369, 1396, 1409, 1460, 1464, 1474, 1487, 1493, 1504, 1508, 1592, 3014, 3054, 3063, 3086, 3089, 3126, 3145, 3148, 3150, 3152, 3185, 3198, 3249, 3543, 3547, 3554, 3658
Zero-point energy: 174.3 kcal/mol
Entropy at 298.15 K (vibrations below 60 cm^-1 counted as 60): 602.5 J/(mol K)
Rotational constants (GHz): 0.451, 0.236, 0.194

CS[C@@H]1CC[C@@H](S)[C@@H]1NS(=O)(=O)[C@H]1CC[C@H]2NCS[C@H](NN)[C@H]21, C13H26N4O2S4

Vibrational wavenumbers, cm⁻¹: 12, 30, 31, 42, 66, 79, 85, 100, 107, 122, 143, 150, 160, 171, 195, 201, 208, 234, 240, 249, 259, 273, 298, 308, 322, 332, 350, 355, 386, 398, 426, 436, 510, 545, 560, 563, 573, 615, 622, 640, 661, 692, 719, 737, 758, 764, 779, 799, 828, 841, 852, 858, 886, 893, 918, 932, 945, 958, 977, 978, 983, 988, 998, 1008, 1012, 1033, 1048, 1058, 1076, 1094, 1100, 1131, 1138, 1141, 1173, 1181, 1185, 1191, 1201, 1206, 1235, 1239, 1240, 1266, 1270, 1278, 1292, 1293, 1301, 1306, 1308, 1316, 1320, 1324, 1327, 1339, 1348, 1350, 1363, 1365, 1374, 1378, 1398, 1417, 1465, 1481, 1483, 1489, 1494, 1499, 1501, 1509, 1509, 1520, 1655, 2694, 3004, 3043, 3053, 3056, 3061, 3068, 3075, 3078, 3080, 3081, 3089, 3096, 3104, 3105, 3112, 3129, 3134, 3135, 3141, 3149, 3347, 3441, 3460, 3530, 3563
Zero-point energy: 257.6 kcal/mol
Entropy at 298.15 K (vibrations below 60 cm^-1 counted as 60): 692.2 J/(mol K)
Rotational constants (GHz): 0.317, 0.135, 0.125

CS[C@@H]1CC[C@H](S)[C@@H]1NS(=O)(=O)[C@@H]1CC[C@@H]2NCS[C@H](NN)[C@@H]21, C13H26N4O2S4

Vibrational wavenumbers, cm⁻¹: 18, 30, 38, 53, 66, 87, 110, 120, 132, 135, 146, 164, 176, 185, 192, 205, 220, 230, 248, 255, 278, 290, 308, 313, 326, 361, 371, 402, 404, 419, 467, 475, 489, 524, 542, 572, 581, 624, 638, 659, 670, 678, 691, 735, 738, 754, 774, 797, 817, 829, 855, 875, 880, 914, 923, 926, 947, 962, 974, 976, 986, 990, 992, 1006, 1018, 1030, 1041, 1063, 1067, 1103, 1115, 1127, 1151, 1155, 1166, 1171, 1177, 1178, 1194, 1212, 1224, 1231, 1236, 1258, 1261, 1287, 1291, 1297, 1305, 1309, 1310, 1316, 1329, 1338, 1340, 1347, 1350, 1352, 1358, 1364, 1367, 1375, 1384, 1398, 1460, 1477, 1490, 1493, 1494, 1501, 1508, 1510, 1510, 1533, 1685, 2693, 2970, 2985, 3027, 3045, 3049, 3052, 3054, 3071, 3075, 3082, 3086, 3099, 3102, 3104, 3107, 3109, 3124, 3134, 3139, 3160, 3348, 3403, 3513, 3518, 3524
Zero-point energy: 257.8 kcal/mol
Entropy at 298.15 K (vibrations below 60 cm^-1 counted as 60): 677.4 J/(mol K)
Rotational constants (GHz): 0.319, 0.147, 0.137